## Calculated geometry (isolated molecules, Å, at the energy minimum)

26
C10H5N7O3S
H 3.149 -2.036 -4.576
N -2.549 -2.196 -1.423
O -3.291 1.274 0.731
N -1.077 -1.394 0.024
N 1.440 -2.115 -1.828
C -2.241 0.681 0.644
C -2.141 -0.608 -0.078
S 3.011 -0.339 -2.788
N -1.382 -2.351 -0.819
H 2.010 2.508 3.262
C 2.700 -1.807 -3.624
N 1.360 1.570 1.558
C 0.306 1.117 0.881
C -0.136 2.313 3.276
N -3.056 -1.088 -0.952
H -0.704 -3.050 -1.088
C 1.945 -0.947 -1.584
O 1.695 -0.275 -0.433
H -2.231 1.921 2.938
H -0.265 2.799 4.231
C -1.221 1.830 2.565
C -1.014 1.203 1.338
N 1.883 -2.618 -3.023
C 1.134 2.154 2.735
O 0.051 0.871 -1.487
C 0.624 0.584 -0.480

Structure: O=C(c1nn[nH]n1)c1cccnc1C(=O)Oc1nncs1